# Conformers of CSC1COC1 (computed, isolated molecules, atoms numbered as in the SMILES, hydrogens last, ±0.004 eV)

conformer: shape; ΔE (eV)
- 1: C1-S2-C3-C4 50°; 0.000
- 2: C1-S2-C3-C4 -79°; 0.015